# Torsional energies of N#CC/C=C/[C@@H]1C[C@@H]1C#N (computed, gas phase, the rest relaxed at each angle, atoms numbered as in the SMILES, hydrogens last, ±0.1 kcal/mol)

C4-C5-C6-C7 angle (degrees)  relative energy (kcal/mol)
0                            2.6
15                           2.9
30                           3.2
45                           3.6
60                           3.7
75                           3.4
90                           2.8
105                          2.1
120                          1.9
135                          2.3
150                          2.6
165                          2.1
180                          1.2
195                          0.4
210                          0.0
225                          0.1
240                          0.8
255                          1.7
270                          2.5
285                          2.8
300                          2.4
315                          1.9
330                          1.8
345                          2.1